Geometry, calculated (gas phase, Å, at the energy minimum)

**F/C(=C/c1ccc(Cl)cc1)C1CC1, C11H10ClF**

23
F/C(=C/c1ccc(Cl)cc1)C1CC1
C 1.043 -0.658 0.300
C 0.698 0.301 1.356
H -0.970 -1.241 -0.181
C 1.784 -2.495 -1.669
C 2.767 -1.820 -0.958
C 0.077 -1.373 -0.415
H -2.184 3.180 -0.741
H -0.312 -2.834 -1.947
C -2.773 1.544 0.639
Cl 2.241 -3.633 -2.890
C -1.309 1.424 0.280
H -1.756 3.471 1.011
H 3.809 -2.006 -1.170
H -3.025 1.440 1.683
F -0.518 1.923 2.433
H 1.342 0.341 2.225
H 3.153 -0.384 0.577
C -0.329 1.153 1.336
C 2.390 -0.912 0.022
C -2.004 2.762 0.237
H -1.074 0.971 -0.669
C 0.439 -2.282 -1.402
H -3.486 1.129 -0.057

Rotational constants (GHz): 1.857, 0.289, 0.261

**NC(=O)[C@@H]1CCN(N)C(=O)C1, C6H11N3O2**

22
NC(=O)[C@@H]1CCN(N)C(=O)C1
H 0.969 -1.705 1.732
H 2.368 -0.211 0.427
H -2.017 0.130 2.279
C 0.932 0.267 -1.090
N -1.211 -0.472 2.430
H 1.270 1.993 0.129
H 1.942 -1.578 -0.609
C -0.111 -0.469 -1.927
C 1.546 -0.709 -0.090
N -1.378 0.019 -1.926
C -0.520 1.102 0.811
O -1.465 1.820 1.117
H -2.065 -0.486 -2.455
H 1.697 0.583 -1.800
H -1.672 0.800 -1.370
H -0.207 -1.854 0.434
H -0.853 -0.219 3.345
H -0.096 2.198 -0.943
C 0.502 -1.170 0.908
O 0.200 -1.459 -2.562
C 0.420 1.473 -0.316
N -0.251 -0.053 1.476

Rotational constants (GHz): 1.742, 0.928, 0.813